## Conformers (computed, gas phase, atoms numbered as in the SMILES, hydrogens last, ±0.4 kJ/mol)

### CCOc1c(O)n[nH]c1C(=O)N[C@H]1CC[C@H](OC(F)(F)F)C1

conformer: shape | energy above the lowest (kJ/mol)
1: C1-C2-O3-C4 -66°; C2-O3-C4-C5 -52°; C4-C5-O6-H28 -179°; N8-C9-C10-O11 3°; C9-C10-N12-C13 -180° | 0.0
2: C1-C2-O3-C4 -64°; C2-O3-C4-C5 -41°; C4-C5-O6-H28 -180°; N8-C9-C10-O11 1°; C9-C10-N12-C13 -179° | 2.6
3: C1-C2-O3-C4 -180°; C2-O3-C4-C5 -57°; C4-C5-O6-H28 -179°; N8-C9-C10-O11 3°; C9-C10-N12-C13 179° | 5.0
4: C1-C2-O3-C4 -104°; C2-O3-C4-C5 35°; C4-C5-O6-H28 -180°; N8-C9-C10-O11 -2°; C9-C10-N12-C13 179° | 10.0

### CCOc1c(O)n[nH]c1C(=O)N[C@H]1CC[C@@H](OC(F)(F)F)C1

1: C1-C2-O3-C4 68°; C2-O3-C4-C5 54°; C4-C5-O6-H28 179°; N8-C9-C10-O11 -3°; C9-C10-N12-C13 179° | 0.0
2: C1-C2-O3-C4 -67°; C2-O3-C4-C5 -51°; C4-C5-O6-H28 -179°; N8-C9-C10-O11 2°; C9-C10-N12-C13 -179° | 3.2
3: C1-C2-O3-C4 -179°; C2-O3-C4-C5 -54°; C4-C5-O6-H28 -179°; N8-C9-C10-O11 3°; C9-C10-N12-C13 -179° | 3.2
4: C1-C2-O3-C4 167°; C2-O3-C4-C5 -84°; C4-C5-O6-H28 -15°; N8-C9-C10-O11 4°; C9-C10-N12-C13 180° | 8.6